Computed reaction thermochemistry (isolated molecules, 298.15 K, ±1.7 to 3 kJ/mol)

| reaction | ΔH (kJ/mol) | ΔG (kJ/mol) | log10 K |
| --- | --- | --- | --- |
| CC(F)(Cl)OO + hydrogen chloride (Cl) -> CC(F)OO + chlorine (ClCl) | 120.4 | 117.0 | -20.5 |
| OOC(F)CCl + hydrogen chloride (Cl) -> CC(F)OO + chlorine (ClCl) | 99.9 | 98.7 | -17.3 |
| CC(O)F + water (O) -> CC(F)OO + hydrogen ([H][H]) | 318.9 | 328.1 | -57.5 |
| ethane (CC) + OOCF -> CC(F)OO + methane (C) | -39.3 | -35.6 | 6.2 |
| acetamide (CC(N)=O) + water (O) -> CC(N)OO | 305.3 | 356.1 | -62.4 |
| CC(N)O + water (O) -> CC(N)OO + hydrogen ([H][H]) | 310.1 | 319.1 | -55.9 |
| CC(N)O + dimethyl sulfoxide (CS(C)=O) -> CC(N)OO + dimethyl sulfide (CSC) | 182.5 | 180.7 | -31.7 |
| ethane (CC) + NCOO -> CC(N)OO + methane (C) | -31.2 | -27.4 | 4.8 |
| isobutane (CC(C)C) + CC(C)OO -> CC(OO)C(C)(C)C + methane (C) | -11.9 | -4.0 | 0.7 |
| CC(O)C(C)(C)C + dimethyl sulfoxide (CS(C)=O) -> CC(OO)C(C)(C)C + dimethyl sulfide (CSC) | 190.2 | 188.1 | -33.0 |
| neopentane (CC(C)(C)C) + CCOO -> CC(OO)C(C)(C)C + methane (C) | -16.6 | -12.7 | 2.2 |
| CC(C)(C)C(C)(Cl)OO + hydrogen chloride (Cl) -> CC(OO)C(C)(C)C + chlorine (ClCl) | 142.8 | 136.9 | -24.0 |
| CC(OO)C(=O)O + ammonia (N) -> CC(OO)C(N)=O + water (O) | -8.6 | -11.2 | 2.0 |
| CC(C)OO + formamide (NC=O) -> CC(OO)C(N)=O + methane (C) | -34.2 | -24.1 | 4.2 |
| CC(=O)C(N)=O + water (O) -> CC(OO)C(N)=O | 252.0 | 299.0 | -52.4 |
| CC(Cl)(OO)C(N)=O + hydrogen chloride (Cl) -> CC(OO)C(N)=O + chlorine (ClCl) | 129.2 | 122.7 | -21.5 |
| acetyloxirane (CC(=O)C1CO1) + water (O) -> CC(OO)C1CO1 | 248.0 | 298.5 | -52.3 |
| ethane (CC) + OOCC1CO1 -> CC(OO)C1CO1 + methane (C) | -29.5 | -25.6 | 4.5 |
| CC(O)C1CO1 + dimethyl sulfoxide (CS(C)=O) -> CC(OO)C1CO1 + dimethyl sulfide (CSC) | 189.8 | 190.2 | -33.3 |
| OOC(CCl)C1CO1 + hydrogen chloride (Cl) -> CC(OO)C1CO1 + chlorine (ClCl) | 108.5 | 106.4 | -18.6 |
| CC(O)N(C)C + water (O) -> CC(OO)N(C)C + hydrogen ([H][H]) | 311.8 | 322.4 | -56.5 |
| ethane (CC) + CN(C)COO -> CC(OO)N(C)C + methane (C) | -27.9 | -22.6 | 4.0 |
| CN(C)C(C)(Cl)OO + hydrogen chloride (Cl) -> CC(OO)N(C)C + chlorine (ClCl) | 140.9 | 139.6 | -24.5 |
| CC(O)N(C)C + dimethyl sulfoxide (CS(C)=O) -> CC(OO)N(C)C + dimethyl sulfide (CSC) | 184.2 | 184.0 | -32.2 |
| CC(Cl)(OO)OC(F)(F)F + hydrogen chloride (Cl) -> CC(OO)OC(F)(F)F + chlorine (ClCl) | 104.6 | 101.4 | -17.8 |
| CC(O)OC(F)(F)F + dimethyl sulfoxide (CS(C)=O) -> CC(OO)OC(F)(F)F + dimethyl sulfide (CSC) | 197.1 | 197.3 | -34.6 |
| CC(=O)OC(F)(F)F + water (O) -> CC(OO)OC(F)(F)F | 284.2 | 333.3 | -58.4 |
| ethane (CC) + OOCOC(F)(F)F -> CC(OO)OC(F)(F)F + methane (C) | -34.4 | -29.0 | 5.1 |
| CC(O)P(C)C + dimethyl sulfoxide (CS(C)=O) -> CC(OO)P(C)C + dimethyl sulfide (CSC) | 187.1 | 184.9 | -32.4 |
| CC(=O)P(C)C + water (O) -> CC(OO)P(C)C | 245.0 | 291.1 | -51.0 |
| ethane (CC) + CP(C)COO -> CC(OO)P(C)C + methane (C) | -23.7 | -18.8 | 3.3 |
| CC(OO)P(C)CCl + hydrogen chloride (Cl) -> CC(OO)P(C)C + chlorine (ClCl) | 107.3 | 104.7 | -18.4 |
| CC(OO)S(=O)(=O)CCl + hydrogen chloride (Cl) -> CC(OO)S(C)(=O)=O + chlorine (ClCl) | 91.3 | 89.3 | -15.6 |
| CC(Cl)(OO)S(C)(=O)=O + hydrogen chloride (Cl) -> CC(OO)S(C)(=O)=O + chlorine (ClCl) | 112.2 | 108.3 | -19.0 |
| ethane (CC) + CS(=O)(=O)COO -> CC(OO)S(C)(=O)=O + methane (C) | -31.8 | -27.5 | 4.8 |
| CC(O)S(C)(=O)=O + water (O) -> CC(OO)S(C)(=O)=O + hydrogen ([H][H]) | 321.3 | 332.6 | -58.3 |
| CC(O)S(C)=O + dimethyl sulfoxide (CS(C)=O) -> CC(OO)S(C)=O + dimethyl sulfide (CSC) | 195.1 | 195.8 | -34.3 |
| CC(=O)S(C)=O + water (O) -> CC(OO)S(C)=O | 241.2 | 293.6 | -51.4 |
| CS(=O)C(C)(Cl)OO + hydrogen chloride (Cl) -> CC(OO)S(C)=O + chlorine (ClCl) | 116.3 | 116.1 | -20.3 |
| CC(O)S(C)=O + water (O) -> CC(OO)S(C)=O + hydrogen ([H][H]) | 322.7 | 334.2 | -58.6 |
| CC(O)[Si](C)(C)C + dimethyl sulfoxide (CS(C)=O) -> CC(OO)[Si](C)(C)C + dimethyl sulfide (CSC) | 181.4 | 179.5 | -31.5 |
| CC(=O)[Si](C)(C)C + water (O) -> CC(OO)[Si](C)(C)C | 239.8 | 287.1 | -50.3 |
| C[Si](C)(C)C(CCl)OO + hydrogen chloride (Cl) -> CC(OO)[Si](C)(C)C + chlorine (ClCl) | 120.2 | 116.4 | -20.4 |
| CC(Cl)(OO)[Si](C)(C)C + hydrogen chloride (Cl) -> CC(OO)[Si](C)(C)C + chlorine (ClCl) | 151.6 | 146.3 | -25.6 |
| CC(OO)c1ccc(C(N)=O)cc1 -> CC(OO)c1ccc(C#N)cc1 + water (O) | 73.7 | 25.5 | -4.5 |
| CC(O)c1ccc(C#N)cc1 + dimethyl sulfoxide (CS(C)=O) -> CC(OO)c1ccc(C#N)cc1 + dimethyl sulfide (CSC) | 188.2 | 186.6 | -32.7 |
| N#Cc1ccc(C(CCl)OO)cc1 + hydrogen chloride (Cl) -> CC(OO)c1ccc(C#N)cc1 + chlorine (ClCl) | 107.9 | 105.6 | -18.5 |
| CC(OO)c1ccc(C#N)cc1Cl + hydrogen chloride (Cl) -> CC(OO)c1ccc(C#N)cc1 + chlorine (ClCl) | 118.9 | 115.8 | -20.3 |